## Calculated isomers (isolated molecules, 298.15 K, from a machine-learned potential, ±0.9 kJ/mol)

### C13H10N2O2S

| isomer | enthalpy above the lowest of these (kJ/mol) |
| --- | --- |
| O=C(c1ccccn1)[C@]12CC[C@H]1c1ncsc1O2 | 0.0 |
| O=C(c1ccccn1)[C@]12CC[C@@H]1c1ncsc1O2 | 150.7 |

### C13H16N6O3

| isomer | enthalpy above the lowest of these (kJ/mol) |
| --- | --- |
| COC(=O)c1nnnn1CCC[C@H]1C[C@@H]2c3ocnc3N[C@H]12 | 0.0 |
| COC(=O)c1nnnn1CCC[C@H]1C[C@H]2c3ocnc3N[C@@H]12 | 3.7 |

### C9H12O

| isomer | enthalpy above the lowest of these (kJ/mol) |
| --- | --- |
| C#C[C@@H]1CC[C@@H](C=O)CC1 | 0.0 |
| C#C[C@@H]1CC[C@H](C=O)CC1 | 0.9 |

### C10H12O2

| isomer | enthalpy above the lowest of these (kJ/mol) |
| --- | --- |
| C#CC[C@H]1C[C@@H]1/C=C/C(=O)OC | 0.0 |
| C#CC[C@H]1C[C@H]1/C=C/C(=O)OC | 6.9 |
| C#CC[C@H]1C[C@@H]1/C=C\C(=O)OC | 6.9 |
| C#CC[C@H]1C[C@H]1/C=C\C(=O)OC | 13.3 |

### C6H7F2NO2

| isomer | enthalpy above the lowest of these (kJ/mol) |
| --- | --- |
| NC(=O)CC(=O)/C=C/C(F)F | 0.0 |
| NC(=O)CC(=O)/C=C\C(F)F | 9.1 |

### C7H12OSi

| isomer | enthalpy above the lowest of these (kJ/mol) |
| --- | --- |
| C[Si](C)(C)/C=C/C=C=O | 0.0 |
| C[Si](C)(C)/C=C\C=C=O | 7.2 |